Computed reaction enthalpies from bond strengths (isolated molecules, 298.15 K, bond dissociation enthalpies in kcal/mol, ±0.5 kcal/mol)

COCC(C)CSC + hydrogen peroxide (OO) -> COCO + CSCC(C)O: ΔH -59.4 kcal/mol
  broken: C-C in COCC(C)CSC 84.4, O-O in hydrogen peroxide (OO) 50.1
  formed: C-O in COCO 97.7, C-O in CSCC(C)O 96.2